## Conformers of CC(C)[C@H](C=O)c1ccccc1, calculated (gas phase, atoms numbered as in the SMILES, hydrogens last, ±0.4 kJ/mol)

| conformer | shape | relative energy (kJ/mol) |
| --- | --- | --- |
| 1 | C1-C2-C4-C5 173°; C2-C4-C5-O6 -18°; C2-C4-C7-C8 -114° | 0.00 |
| 2 | C1-C2-C4-C5 -166°; C2-C4-C5-O6 6°; C2-C4-C7-C8 -96° | 2.40 |
| 3 | C1-C2-C4-C5 68°; C2-C4-C5-O6 -129°; C2-C4-C7-C8 -98° | 7.51 |
| 4 | C1-C2-C4-C5 -63°; C2-C4-C5-O6 -3°; C2-C4-C7-C8 -89° | 7.57 |
| 5 | C1-C2-C4-C5 61°; C2-C4-C5-O6 92°; C2-C4-C7-C8 -97° | 12.49 |